## Calculated effects of one substituent (gas phase, 298.15 K, from a machine-learned potential, ±0.5 kcal/mol)

### Bond dissociation enthalpy

{"substituent": "4-chlorophenyl", "molecule": "O=C=C(Cl)Cc1ccc(Cl)cc1", "product": "O=C=[C]Cl + [CH2]c1ccc(Cl)cc1", "bond_dissociation_enthalpy_kcal_per_mol": 78.3}
{"substituent": "4-pyridyl", "molecule": "O=C=C(Cl)Cc1ccncc1", "product": "O=C=[C]Cl + [CH2]c1ccncc1", "bond_dissociation_enthalpy_kcal_per_mol": 79.2}
{"substituent": "acetamido", "molecule": "CC(=O)NCC(Cl)=C=O", "product": "[CH2]NC(C)=O + O=C=[C]Cl", "bond_dissociation_enthalpy_kcal_per_mol": 85.2}
{"substituent": "trimethylsilyl", "molecule": "C[Si](C)(C)CC(Cl)=C=O", "product": "[CH2][Si](C)(C)C + O=C=[C]Cl", "bond_dissociation_enthalpy_kcal_per_mol": 89.2}
{"substituent": "H", "molecule": "CC(Cl)=C=O", "product": "[CH3] + O=C=[C]Cl", "bond_dissociation_enthalpy_kcal_per_mol": 91.4}

### Deprotonation enthalpy

{"substituent": "bromo", "molecule": "CC(C)C(CBr)C(=O)O", "product": "CC(C)C(CBr)C(=O)[O-]", "deprotonation_enthalpy_kcal_per_mol": 335.2}
{"substituent": "2-oxopropyl", "molecule": "CC(=O)CCC(C(=O)O)C(C)C", "product": "CC(=O)CCC(C(=O)[O-])C(C)C", "deprotonation_enthalpy_kcal_per_mol": 336.8}
{"substituent": "aminomethyl", "molecule": "CC(C)C(CCN)C(=O)O", "product": "CC(C)C(CCN)C(=O)[O-]", "deprotonation_enthalpy_kcal_per_mol": 340.4}
{"substituent": "ethyl", "molecule": "CCCC(C(=O)O)C(C)C", "product": "CCCC(C(=O)[O-])C(C)C", "deprotonation_enthalpy_kcal_per_mol": 343.1}
{"substituent": "H", "molecule": "CC(C)C(C)C(=O)O", "product": "CC(C)C(C)C(=O)[O-]", "deprotonation_enthalpy_kcal_per_mol": 344.6}

{"substituent": "nitro", "molecule": "CC(=O)CC(CO)[N+](=O)[O-]", "product": "CC(=O)[CH-]C(CO)[N+](=O)[O-]", "deprotonation_enthalpy_kcal_per_mol": 342.1}
{"substituent": "4-cyanophenyl", "molecule": "CC(=O)CC(CO)c1ccc(C#N)cc1", "product": "CC(=O)[CH-]C(CO)c1ccc(C#N)cc1", "deprotonation_enthalpy_kcal_per_mol": 342.7}
{"substituent": "acetamido", "molecule": "CC(=O)CC(CO)NC(C)=O", "product": "CC(=O)[CH-]C(CO)NC(C)=O", "deprotonation_enthalpy_kcal_per_mol": 344.2}
{"substituent": "4-pyridyl", "molecule": "CC(=O)CC(CO)c1ccncc1", "product": "CC(=O)[CH-]C(CO)c1ccncc1", "deprotonation_enthalpy_kcal_per_mol": 345.6}
{"substituent": "methoxycarbonyl", "molecule": "COC(=O)C(CO)CC(C)=O", "product": "COC(=O)C([CH-]C(C)=O)CO", "deprotonation_enthalpy_kcal_per_mol": 351.8}